## Computed proton affinities (isolated molecules, 298.15 K, ±0.6 kcal/mol)

### CC(=O)OC1CN(C(C)=O)CCO1

| ion formed | atom | proton affinity (kcal/mol) |
| --- | --- | --- |
| CC(=O)OC1CN(C(C)=[OH+])CCO1 | O | 216.3 |
| CC(=O)N1CCOC(OC(C)=[OH+])C1 | O | 202.8 |
| CC(=O)OC1CN(C(C)=O)CC[OH+]1 | O | 197.8 |

### NNC1(Nc2cc(O)n[nH]2)CNCC2CCOC21

| ion formed | atom | proton affinity (kcal/mol) |
| --- | --- | --- |
| NNC1(Nc2cc(O)[nH+][nH]2)CNCC2CCOC21 | N | 236.2 |
| NNC1(Nc2cc(O)n[nH]2)C[NH2+]CC2CCOC21 | N | 229.7 |
| N[NH2+]C1(Nc2cc(O)n[nH]2)CNCC2CCOC21 | N | 226.7 |
| NNC1([NH2+]c2cc(O)n[nH]2)CNCC2CCOC21 | N | 224.5 |
| [NH3+]NC1(Nc2cc(O)n[nH]2)CNCC2CCOC21 | N | 224.3 |
| NNC1(Nc2cc([OH2+])n[nH]2)CNCC2CCOC21 | O | 186.8 |

### CCc1ccc2c(N(C)C)c[nH]c2c1

| ion formed | atom | proton affinity (kcal/mol) |
| --- | --- | --- |
| CCc1ccc2c([NH+](C)C)c[nH]c2c1 | N | 230.3 |

### CC(=O)OCNCS

| ion formed | atom | proton affinity (kcal/mol) |
| --- | --- | --- |
| CC(=O)OC[NH2+]CS | N | 215.6 |